Computed isomers (isolated molecules, 298.15 K)

**C8H14O3S (±0.5 kcal/mol)**

isomer: enthalpy above the lowest of these (kcal/mol)
C=C[C@H](OC/C=C/C)S(C)(=O)=O: 56.0
CS(=O)(=O)C/C(O)=C/C1CCC1: 44.5
CS(=O)(=O)/C=C(\O)CC1CCC1: 41.2
C=C[C@H](OC(=O)CCOC)SC: 36.3
CC(C)CC(=O)C(=O)C[S@](C)=O: 33.8
CC(C)CC(=O)/C=C(\O)[S@](C)=O: 32.0
CC(C)(C)CC(=S)OCC(=O)O: 4.9
CC(=O)OCSC(=O)CC(C)C: 0.0

**C8H12OS (±0.5 kcal/mol)**

C[S@](=O)CC=C=CC1CC1: 34.7
C=CCCC=C=C[S@](C)=O: 31.6
C=C(C)CC=C=C[S@](C)=O: 27.9
CSCC=C=CCC(C)=O: 0.0

**C10H15Cl (±0.2 kcal/mol)**

C=C[C@H](Cl)C[C@@H](C=C)C1CC1: 1.0
C=C[C@H](Cl)C[C@H](C=C)C1CC1: 0.0

**C10H13ClO (±0.2 kcal/mol)**

CC(=O)C/C=C/C=C\C=C/CCl: 3.2
CC(=O)C/C=C/C=C\C=C\CCl: 1.5
CC(=O)C/C=C/C=C/C=C\CCl: 1.4
CC(=O)C/C=C/C=C/C=C/CCl: 0.0

**C9H9NO (±0.2 kcal/mol)**

C#C[C@H]1CCC(=O)[C@@H](C#N)C1: 1.1
C#C[C@H]1CCC(=O)[C@H](C#N)C1: 0.0

**C14H15F3N2O4 (±0.3 kcal/mol)**

O=C(O[C@H]1Cc2ncncc21)[C@]1(O)COCCC[C@@H]1C(F)(F)F: 1.6
O=C(O[C@H]1Cc2ncncc21)[C@@]1(O)COCCC[C@H]1C(F)(F)F: 1.4
O=C(O[C@H]1Cc2ncncc21)[C@]1(O)COCCC[C@H]1C(F)(F)F: 0.3
O=C(O[C@H]1Cc2ncncc21)[C@@]1(O)COCCC[C@@H]1C(F)(F)F: 0.0

**C11H19F3S (±0.2 kcal/mol)**

CS[C@H]1CC[C@H](C(F)(F)F)[C@H](C(C)C)C1: 2.5
CS[C@H]1CC[C@@H](C(F)(F)F)[C@@H](C(C)C)C1: 2.3
CS[C@H]1CC[C@@H](C(F)(F)F)[C@H](C(C)C)C1: 1.7
CS[C@H]1CC[C@H](C(F)(F)F)[C@@H](C(C)C)C1: 0.0

**C11H13F3N4O3S (±0.9 kcal/mol)**

NS(=O)(=O)[C@]1(/C=C\c2ccn[nH]2)CC[C@]1(/C=N/O)C(F)(F)F: 108.2
CCN(C)/C(=C/c1cncc(C=O)n1)S(=O)(=O)NC(F)(F)F: 74.6
N[C@H]1C[C@H](C(F)(F)F)SCN1C(=O)Nc1cc[nH]c1C(=O)O: 0.0